Acidities, calculated (isolated molecules, 298.15 K, ±2 kJ/mol)

**OCC1CCC(F)C(S)C1**

| ion formed | atom | deprotonation enthalpy (kJ/mol) |
| --- | --- | --- |
| OCC1CCC(F)C([S-])C1 | S | 1435 |
| [O-]CC1CCC(F)C(S)C1 | O | 1529 |

**O=C(NC1CCCC1)C12CSCCC1CCCN2**

| ion formed | atom | deprotonation enthalpy (kJ/mol) |
| --- | --- | --- |
| O=C([N-]C1CCCC1)C12CSCCC1CCCN2 | N | 1463 |
| O=C(NC1CCCC1)C12CSCCC1CCC[N-]2 | N | 1552 |

**CC(C)(C)c1ccc(C=O)[nH]1**

| ion formed | atom | deprotonation enthalpy (kJ/mol) |
| --- | --- | --- |
| CC(C)(C)c1ccc(C=O)[n-]1 | N | 1437 |

**CC(C)c1ccc(C=Cc2nc([Si](C)(C)C)ns2)nc1N**

| ion formed | atom | deprotonation enthalpy (kJ/mol) |
| --- | --- | --- |
| CC(C)c1ccc(C=Cc2nc([Si](C)(C)C)ns2)nc1[NH-] | N | 1468 |

**CC(C)(C)CC(O)C[N+](=O)[O-]**

| ion formed | atom | deprotonation enthalpy (kJ/mol) |
| --- | --- | --- |
| CC(C)(C)CC(O)[CH-][N+](=O)[O-] | C | 1446 |
| CC(C)(C)CC([O-])C[N+](=O)[O-] | O | 1487 |

**CC(=O)Nc1ccc(S)nn1**

| ion formed | atom | deprotonation enthalpy (kJ/mol) |
| --- | --- | --- |
| CC(=O)Nc1ccc([S-])nn1 | S | 1394 |
| CC(=O)[N-]c1ccc(S)nn1 | N | 1436 |
| [CH2-]C(=O)Nc1ccc(S)nn1 | C | 1500 |

**COC(=O)c1cc(O)cc(S(C)(=O)=O)c1**

| ion formed | atom | deprotonation enthalpy (kJ/mol) |
| --- | --- | --- |
| COC(=O)c1cc([O-])cc(S(C)(=O)=O)c1 | O | 1386 |
| [CH2-]S(=O)(=O)c1cc(O)cc(C(=O)OC)c1 | C | 1499 |

**COP(=O)(CC(=O)CS)OC**

| ion formed | atom | deprotonation enthalpy (kJ/mol) |
| --- | --- | --- |
| COP(=O)([CH-]C(=O)CS)OC | C | 1416 |
| COP(=O)(CC(=O)C[S-])OC | S | 1423 |
| COP(=O)(CC(=O)[CH-]S)OC | C | 1457 |

**C=CC(=O)CC=O**

| ion formed | atom | deprotonation enthalpy (kJ/mol) |
| --- | --- | --- |
| C=CC(=O)[CH-]C=O | C | 1409 |

**NCN1CCC(C(F)(F)F)CC1=O**

| ion formed | atom | deprotonation enthalpy (kJ/mol) |
| --- | --- | --- |
| NCN1CCC(C(F)(F)F)[CH-]C1=O | C | 1513 |